Reaction enthalpies from bond strengths (calculated, isolated molecules, 298.15 K, bond dissociation enthalpies in kJ/mol, from a machine-learned potential, ±1.9 kJ/mol)

C[Si](C)(C)CP + S → C[Si](C)(C)CPS + [H][H]
Broken: P-H in C[Si](C)(C)CP 333, S-H in S 380
Formed: P-S in C[Si](C)(C)CPS 284, H-H in [H][H] 435
ΔH = 713 - 719 = -6 kJ/mol

CCC1=NNCC1 + ClCl → CCCl + ClC1=NNCC1
Broken: C-C in CCC1=NNCC1 436, Cl-Cl in ClCl 242
Formed: C-Cl in CCCl 354, C-Cl in ClC1=NNCC1 402
ΔH = 678 - 756 = -78 kJ/mol